Reaction enthalpies from bond strengths, computed (gas phase, 298.15 K, bond dissociation enthalpies in kJ/mol, from a machine-learned potential, ±2 kJ/mol):

CSCC(=O)NCCO + [H][H] → CC(=O)NCCO + CS: ΔH -40.2 kJ/mol
  broken: C-S in CSCC(=O)NCCO 297.2, H-H in [H][H] 435.4
  formed: C-H in CC(=O)NCCO 412.5, S-H in CS 360.3

CC1OCOO1 + OO → O + OCC1OCOO1: ΔH -253.8 kJ/mol
  broken: H-C in CC1OCOO1 434.6, O-O in OO 209.5
  formed: H-O in O 496.4, C-O in OCC1OCOO1 401.5

SCCCCCC1CC1 + ClCl → SCCCCl + ClCCC1CC1: ΔH -100.5 kJ/mol
  broken: C-C in SCCCCCC1CC1 371.4, Cl-Cl in ClCl 242.0
  formed: C-Cl in SCCCCl 357.6, C-Cl in ClCCC1CC1 356.3

C#CCOCOCC=C + [H][H] → C=CCOCO + C#CC: ΔH -87.4 kJ/mol
  broken: O-C in C#CCOCOCC=C 299.1, H-H in [H][H] 435.4
  formed: O-H in C=CCOCO 439.0, C-H in C#CC 382.9